**Bond dissociation enthalpies, computed (isolated molecules, 298.15 K, ±0.5 kcal/mol)**

O=C(O)C1CCC1O

bond: radicals formed | bond dissociation enthalpy (kcal/mol)
C-O: O=[C]C1CCC1O + hydroxyl radical, [OH] | 110.2
C-C: O=[C]O + OC1[CH]CC1 | 95.3
C-O: O=C(O)C1[CH]CC1 + hydroxyl radical, [OH] | 99.4
O-H: [O]C(=O)C1CCC1O + hydrogen atom, [H] | 110.6
C-H: O=C(O)[C]1CCC1O + hydrogen atom, [H] | 95.1
C-H: O=C(O)C1[CH]CC1O + hydrogen atom, [H] | 100.7
C-H: O=C(O)C1C[CH]C1O + hydrogen atom, [H] | 101.3
C-H: O=C(O)C1CC[C]1O + hydrogen atom, [H] | 96.8
O-H: [O]C1CCC1C(=O)O + hydrogen atom, [H] | 105.3

FC(F)(F)c1cc(Cc2ccccc2)on1

C-F: fluorine atom, [F] + F[C](F)c1cc(Cc2ccccc2)on1 | 120.5
C-C: F[C](F)F + [c]1cc(Cc2ccccc2)on1 | 110.7
C-C: FC(F)(F)c1c[c]on1 + benzyl radical, [CH2]c1ccccc1 | 101.8
C-C: [CH2]c1cc(C(F)(F)F)no1 + phenyl radical, [c]1ccccc1 | 91.4
C-H: FC(F)(F)c1[c]c(Cc2ccccc2)on1 + hydrogen atom, [H] | 123.1
C-H: FC(F)(F)c1cc([CH]c2ccccc2)on1 + hydrogen atom, [H] | 82.5
C-H: FC(F)(F)c1cc(Cc2[c]cccc2)on1 + hydrogen atom, [H] | 113.0
C-H: FC(F)(F)c1cc(Cc2c[c]ccc2)on1 + hydrogen atom, [H] | 113.0
C-H: FC(F)(F)c1cc(Cc2cc[c]cc2)on1 + hydrogen atom, [H] | 113.2

ON=Cc1ncn[nH]1

N-O: hydroxyl radical, [OH] + [N]=Cc1ncn[nH]1 | 65.5
C-C: [CH]=NO + [c]1ncn[nH]1 | 120.2
O-H: [O]N=Cc1ncn[nH]1 + hydrogen atom, [H] | 84.9
C-H: ON=[C]c1ncn[nH]1 + hydrogen atom, [H] | 109.8
C-H: ON=Cc1n[c]n[nH]1 + hydrogen atom, [H] | 119.2
N-H: ON=CC1=NC=N[N]1 + hydrogen atom, [H] | 105.9

CC(C)(C)C1CCN(C#N)C1

C-C: methyl radical, [CH3] + C[C](C)C1CCN(C#N)C1 | 86.7
C-C: tert-butyl radical, C[C](C)C + N#CN1C[CH]CC1 | 83.9
C-N: CC(C)(C)C1CC[N]C1 + [C]#N | 108.8
C-H: [CH2]C(C)(C)C1CCN(C#N)C1 + hydrogen atom, [H] | 101.6
C-H: CC(C)(C)[C]1CCN(C#N)C1 + hydrogen atom, [H] | 95.8
C-H: CC(C)(C)C1[CH]CN(C#N)C1 + hydrogen atom, [H] | 97.8
C-H: CC(C)(C)C1C[CH]N(C#N)C1 + hydrogen atom, [H] | 93.1
C-H: CC(C)(C)C1[CH]N(C#N)CC1 + hydrogen atom, [H] | 92.4

CC(=O)NCOC(=O)C(N)F

C-C: methyl radical, [CH3] + NC(F)C(=O)OCN[C]=O | 89.8
C-N: acetyl radical, C[C]=O + [NH]COC(=O)C(N)F | 98.6
C-N: CC([NH])=O + [CH2]OC(=O)C(N)F | 99.4
C-O: [CH2]NC(C)=O + NC(F)C([O])=O | 89.2
C-O: CC(=O)NC[O] + NC(F)[C]=O | 101.4
C-C: CC(=O)NCO[C]=O + N[CH]F | 90.3
C-N: CC(=O)NCOC(=O)[CH]F + amino radical, [NH2] | 88.8
C-F: CC(=O)NCOC(=O)[CH]N + fluorine atom, [F] | 97.0
C-H: [CH2]C(=O)NCOC(=O)C(N)F + hydrogen atom, [H] | 98.5
N-H: CC(=O)[N]COC(=O)C(N)F + hydrogen atom, [H] | 111.1
C-H: CC(=O)N[CH]OC(=O)C(N)F + hydrogen atom, [H] | 98.7
C-H: CC(=O)NCOC(=O)[C](N)F + hydrogen atom, [H] | 88.0
N-H: CC(=O)NCOC(=O)C([NH])F + hydrogen atom, [H] | 106.5

NCC(=O)CC(F)(F)F

C-N: amino radical, [NH2] + [CH2]C(=O)CC(F)(F)F | 79.9
C-C: [CH2]N + O=[C]CC(F)(F)F | 77.7
C-C: NC[C]=O + [CH2]C(F)(F)F | 82.8
C-C: [CH2]C(=O)CN + F[C](F)F | 91.8
C-F: NCC(=O)C[C](F)F + fluorine atom, [F] | 126.3
N-H: [NH]CC(=O)CC(F)(F)F + hydrogen atom, [H] | 100.8
C-H: N[CH]C(=O)CC(F)(F)F + hydrogen atom, [H] | 74.6
C-H: NCC(=O)[CH]C(F)(F)F + hydrogen atom, [H] | 98.0